## Reaction enthalpies from bond strengths, computed (isolated molecules, 298.15 K, bond dissociation enthalpies in kJ/mol, ±2 kJ/mol)

C=C(C)C1CCCC1 (isopropenylcyclopentane) + C (methane) → C=C(C)C1CCC(C)C1 + [H][H] (hydrogen)
Broken: C-H in C=C(C)C1CCCC1 (isopropenylcyclopentane) 403.9, C-H in C (methane) 438.0
Formed: C-C in C=C(C)C1CCC(C)C1 362.3, H-H in [H][H] (hydrogen) 435.4
ΔH = 841.9 - 797.7 = 44.2 kJ/mol